Calculated positions (Å), displacements from the relaxed shape (Å), forces (eV/Å, ±0.009) and work on the way back, half of force times distance (eV), a distorted molecule. Atoms in the order of the SMILES, hydrogens last

C#C/C=C\Oc1ccccc1

| atom | x (Å) | y (Å) | z (Å) | dx (Å) | dy (Å) | dz (Å) | Fx (eV/Å) | Fy (eV/Å) | Fz (eV/Å) | work (eV) |
| --- | --- | --- | --- | --- | --- | --- | --- | --- | --- | --- |
| C1 | -0.632 | 0.818 | 4.407 | 0.000 | 0.000 | 0.000 | -0.069 | 0.044 | 0.062 | 0.000 |
| C2 | 0.173 | 0.313 | 3.663 | 0.000 | 0.000 | 0.000 | 0.063 | -0.033 | -0.055 | 0.000 |
| C3 | 1.144 | -0.278 | 2.811 | 0.000 | 0.000 | 0.000 | 0.018 | -0.008 | 0.042 | 0.000 |
| C4 | 0.946 | -0.525 | 1.511 | 0.000 | 0.000 | 0.000 | 0.032 | 0.036 | 0.070 | 0.000 |
| O5 | -0.248 | -0.285 | 0.916 | 0.000 | 0.000 | 0.000 | 0.190 | 0.020 | 0.011 | 0.000 |
| C6 | -0.251 | -0.147 | -0.454 | 0.000 | 0.000 | 0.000 | 0.240 | -0.059 | 1.589 | 0.000 |
| C7 | 0.803 | 0.438 | -1.146 | 0.000 | 0.000 | 0.000 | 0.150 | 0.035 | 0.003 | 0.000 |
| C8 | 0.713 | 0.565 | -2.530 | 0.000 | 0.000 | 0.000 | 1.478 | 0.736 | -0.442 | 0.000 |
| C9 | -0.416 | 0.127 | -3.209 | 0.000 | 0.000 | 0.000 | 6.161 | 3.123 | -2.548 | 0.000 |
| C10 | -1.205 | -0.338 | -2.340 | 0.265 | 0.103 | 0.157 | -12.488 | -4.770 | -7.373 | 2.479 |
| C11 | -1.392 | -0.581 | -1.118 | 0.000 | 0.000 | 0.000 | 1.772 | -0.063 | 7.181 | 0.000 |
| H12 | -1.346 | 1.266 | 5.054 | 0.000 | 0.000 | 0.000 | 0.020 | -0.018 | -0.020 | 0.000 |
| H13 | 2.099 | -0.558 | 3.233 | 0.000 | 0.000 | 0.000 | -0.020 | 0.009 | -0.005 | 0.000 |
| H14 | 1.709 | -0.971 | 0.887 | 0.000 | 0.000 | 0.000 | 0.005 | -0.005 | 0.000 | 0.000 |
| H15 | 1.667 | 0.808 | -0.615 | 0.000 | 0.000 | 0.000 | -0.013 | -0.003 | -0.006 | 0.000 |
| H16 | 1.530 | 1.021 | -3.071 | 0.000 | 0.000 | 0.000 | 0.176 | 0.075 | 0.093 | 0.000 |
| H17 | -0.479 | 0.231 | -4.282 | 0.000 | 0.000 | 0.000 | -0.461 | -0.242 | 0.252 | 0.000 |
| H18 | -2.354 | -0.781 | -3.017 | 0.000 | 0.000 | 0.000 | 2.878 | 1.108 | 1.701 | 0.000 |
| H19 | -2.195 | -1.021 | -0.545 | 0.000 | 0.000 | 0.000 | -0.133 | 0.012 | -0.554 | 0.000 |

Sum of the work: 2.479 eV. Energy above the relaxed shape: 2.886 eV